A distorted molecule, computed forces (eV/Å, ±0.009) and positions (Å). Atoms in the order of the SMILES, hydrogens last

C=CC(=C)c1ccc(F)cc1:

Energy above the relaxed shape: 9.69 eV

20
forces, positions
C -2.26 1.43 6.47 1.48 1.63 -1.59
C -0.75 -3.28 -4.52 1.05 2.20 -0.32
C -2.20 3.24 7.07 0.10 1.36 0.44
C 0.92 -4.39 -2.94 -0.63 2.06 1.57
C -0.10 2.19 -7.52 -0.25 -0.12 0.55
C -11.16 1.48 -10.00 0.84 -1.16 0.74
C -7.37 -3.88 -5.90 0.41 -2.31 0.81
C 3.05 2.61 1.68 -0.67 -2.79 -0.20
F -1.69 0.08 -0.67 -0.38 -4.10 -0.38
C 0.65 0.77 3.81 -1.39 -1.84 -0.93
C 2.44 -7.62 1.42 -1.25 -0.30 -0.44
H -0.68 -2.93 -0.29 1.57 0.62 -1.60
H 2.86 2.68 -2.73 2.23 2.03 -2.09
H 0.03 0.00 0.72 1.05 3.28 -0.26
H 1.68 1.19 -1.26 -1.41 1.48 2.21
H 0.00 1.77 0.34 -0.34 3.02 1.81
H 11.65 8.89 13.18 1.22 -0.71 1.32
H 4.57 -6.52 2.99 0.98 -2.98 1.09
H -0.55 -0.27 -1.47 -2.34 -2.12 -1.31
H -1.08 2.56 -0.39 -1.84 0.15 -1.15